**Electron affinities of radicals (computed, gas phase, 298.15 K, from a machine-learned potential, ±0.5 kcal/mol)**

radical: anion; electron affinity (kcal/mol)
- C=CC([O])CN: C=CC([O-])CN; 52.3
- [C]#CCC1=NCCO1: [C-]#CCC1=NCCO1; 70.1
- CS[CH]C(=O)CC(C)C: CS[CH-]C(=O)CC(C)C; 44.1
- CSCC(=O)[CH]C(C)C: CSCC(=O)[CH-]C(C)C; 45.2
- C1CC2O[N]CC2N1: C1CC2O[N-]CC2N1; 13.6
- C1CC2ONCC2[N]1: C1CC2ONCC2[N-]1; 28.6
- CC(C)CN=C[S]: CC(C)CN=C[S-]; 66.9
- [O]Cc1nc(C=O)co1: O=Cc1coc(C[O-])n1; 59.7
- c1cc2c(cn1)[N]CC2: c1cc2c(cn1)[N-]CC2; 36.8
- [CH2]C(=O)C(C)CC#N: [CH2-]C(=O)C(C)CC#N; 55.0
- C[C](CC#N)C(C)=O: CC(=O)[C-](C)CC#N; 47.9
- CC(=O)C(C)[CH]C#N: CC(=O)C(C)[CH-]C#N; 41.7